Geometry of CC(=O)NCc1scnc1C=O, C7H8N2O2S, calculated (gas phase, Å, at the energy minimum):

Rotational constants (GHz): 1.158, 0.682, 0.496

20
CC(=O)NCc1scnc1C=O C7H8N2O2S
C -1.10 -2.47 1.64
C -0.70 -1.02 1.63
O 0.05 -0.54 2.47
N -1.24 -0.26 0.64
C -0.80 1.11 0.48
C 0.54 1.21 -0.19
S 1.96 1.69 0.62
C 2.85 1.52 -0.84
N 2.17 1.12 -1.87
C 0.85 0.93 -1.51
C -0.08 0.45 -2.52
O -1.23 0.13 -2.29
H -1.81 -2.72 0.86
H -1.53 -2.70 2.61
H -0.20 -3.08 1.52
H -1.66 -0.69 -0.16
H -1.54 1.63 -0.13
H -0.76 1.57 1.46
H 3.91 1.73 -0.87
H 0.34 0.39 -3.54